# Bonds broken and formed (calculated, isolated molecules, 298.15 K, bond dissociation enthalpies in kcal/mol, from a machine-learned potential, ±0.5 kcal/mol)

NCCSCC(F)(F)F + C -> CC(F)(F)F + CSCCN
Broken: C-C in NCCSCC(F)(F)F 91.6, C-H in C 104.7
Formed: C-C in CC(F)(F)F 102.9, C-H in CSCCN 93.8
ΔH = 196.3 - 196.7 = -0.4 kcal/mol

NCN1CCCO1 + ClCl -> NCCl + ClN1CCCO1
Broken: C-N in NCN1CCCO1 62.6, Cl-Cl in ClCl 57.8
Formed: C-Cl in NCCl 81.9, N-Cl in ClN1CCCO1 46.1
ΔH = 120.4 - 128.0 = -7.6 kcal/mol

C=CN1CC(N)CC1=O + BrBr -> NBr + C=CN1CC(Br)CC1=O
Broken: N-C in C=CN1CC(N)CC1=O 84.6, Br-Br in BrBr 46.0
Formed: N-Br in NBr 52.1, C-Br in C=CN1CC(Br)CC1=O 67.5
ΔH = 130.6 - 119.6 = 11.0 kcal/mol